Calculated heats of reaction (isolated molecules, 298.15 K, ±0.017 to 0.04 eV)

| reaction | type | ΔH (eV) | ΔG (eV) | log10 K |
| --- | --- | --- | --- | --- |
| CSc1cccnc1C + ClCl -> Cc1ncccc1SCCl + Cl | chlorination of a saturated carbon | -1.184 | -1.145 | 19.3 |
| CN(C)C1CC(=O)N(C(=O)O)C1 + CO -> COC(=O)N1CC(N(C)C)CC1=O + O | esterification with methanol | 0.071 | 0.096 | -1.6 |
| C=CCC(F)OC(C)=O + BrBr -> CC(=O)OC(F)CC(Br)CBr | addition of bromine to the C=C bond | -1.267 | -0.746 | 12.6 |
| CSc1ccc(C(C)=O)nc1 + C#N -> CSc1ccc(C(C)(O)C#N)nc1 | addition of hydrogen cyanide to the carbonyl group | -0.405 | 0.107 | -1.8 |
| OC1CCO1 -> O=C1CCO1 + [H][H] | loss of hydrogen from the alcohol | -0.001 | -0.355 | 6.0 |
| BrC=CCc1ccccc1 + O -> OC(Br)CCc1ccccc1 | addition of water to the C=C bond | -0.635 | -0.137 | 2.3 |
| C=CC1(N(C)C)CC(OC)c2n[nH]nc21 + Cl -> COC1CC(C(C)Cl)(N(C)C)c2n[nH]nc21 | addition of hydrogen chloride to the C=C bond | -0.711 | -0.241 | 4.1 |
| O=C(CS)Nc1cccc([N+](=O)[O-])c1 + 3 [H][H] -> Nc1cccc(NC(=O)CS)c1 + 2 O | reduction of the nitro group with hydrogen | -4.779 | -4.642 | 78.5 |